**Isomers (calculated, gas phase, 298.15 K, ±0.03 eV)**

C15H18O

isomer: enthalpy above the lowest of these (eV)
C=C[C@@H](C[C@H](C=C)c1ccccc1)C(C)=O: 0.000
C=C[C@@H](C=O)C[C@H](C=C)c1ccc(C)cc1: 0.222
C=C(C)/C=C/[C@@H]1C[C@@H]1c1ccc(OC)cc1: 0.950
C=C/C=C/CO[C@@H](C=C)Cc1ccccc1: 0.974
C=CC[C@@H](C=C)OC/C=C/c1ccccc1: 1.018
COc1ccc([C@@H]2C[C@H]2/C=C\C2CC2)cc1: 1.529

C4HF3N2O4

O=C(O)c1nnc(OC(F)(F)F)o1: 0.000
O=C(O)Oc1nc(C(F)(F)F)no1: 0.220
O=[N+]([O-])c1nc(OC(F)(F)F)co1: 3.071